Conformers (computed, gas phase, atoms numbered as in the SMILES, hydrogens last, ±0.1 kcal/mol)

C=C[C@H](OC/C=C/[C@@H]1CO1)C1CCC1:

conformer: shape, energy above the lowest (kcal/mol)
- 1: C1-C2-C3-O4 -125°; C2-C3-O4-C5 69°; C3-O4-C5-C6 69°; O4-C5-C6-C7 -124°; C6-C7-C8-C9 -153°, 0.00
- 2: C1-C2-C3-O4 -124°; C2-C3-O4-C5 74°; C3-O4-C5-C6 84°; O4-C5-C6-C7 11°; C6-C7-C8-C9 70°, 0.87
- 3: C1-C2-C3-O4 -123°; C2-C3-O4-C5 70°; C3-O4-C5-C6 175°; O4-C5-C6-C7 121°; C6-C7-C8-C9 68°, 1.41
- 4: C1-C2-C3-O4 12°; C2-C3-O4-C5 80°; C3-O4-C5-C6 -177°; O4-C5-C6-C7 123°; C6-C7-C8-C9 69°, 1.84
- 5: C1-C2-C3-O4 -129°; C2-C3-O4-C5 138°; C3-O4-C5-C6 -82°; O4-C5-C6-C7 -5°; C6-C7-C8-C9 -152°, 2.29

C=C[C@H](OC/C=C\[C@H]1CO1)C1CCC1:

- 1: C1-C2-C3-O4 -125°; C2-C3-O4-C5 59°; C3-O4-C5-C6 66°; O4-C5-C6-C7 32°; C6-C7-C8-C9 157°, 0.00
- 2: C1-C2-C3-O4 -128°; C2-C3-O4-C5 72°; C3-O4-C5-C6 73°; O4-C5-C6-C7 -115°; C6-C7-C8-C9 150°, 0.25
- 3: C1-C2-C3-O4 -125°; C2-C3-O4-C5 68°; C3-O4-C5-C6 177°; O4-C5-C6-C7 -4°; C6-C7-C8-C9 150°, 1.00
- 4: C1-C2-C3-O4 10°; C2-C3-O4-C5 81°; C3-O4-C5-C6 77°; O4-C5-C6-C7 -104°; C6-C7-C8-C9 143°, 1.49
- 5: C1-C2-C3-O4 -122°; C2-C3-O4-C5 74°; C3-O4-C5-C6 -173°; O4-C5-C6-C7 -115°; C6-C7-C8-C9 57°, 2.36

O[C@H]1C[C@@H]2CNCN[C@H]2C1:

- 1: H11-O1-C2-C3 68°; C3 on C4 equatorial; C10 on C9 equatorial, 0.00
- 2: H11-O1-C2-C3 -65°; C3 on C4 equatorial; C10 on C9 equatorial, 0.94
- 3: H11-O1-C2-C3 -173°; C3 on C4 equatorial; C10 on C9 equatorial, 3.38
- 4: H11-O1-C2-C3 -65°; C3 on C4 equatorial; C10 on C9 equatorial, 3.47
- 5: H11-O1-C2-C3 -170°, 6.86

Cc1cc(C[C@]23C[C@@]2(F)CCO3)cc(C(N)=O)c1:

- 1: C3-C4-C5-C6 90°; C4-C5-C6-C7 148°; C13-C14-C15-N16 17°; C14-C15-N16-H32 172°, 0.00
- 2: C3-C4-C5-C6 -90°; C4-C5-C6-C7 152°; C13-C14-C15-N16 -19°; C14-C15-N16-H32 -171°, 0.26
- 3: C3-C4-C5-C6 -86°; C4-C5-C6-C7 153°; C13-C14-C15-N16 -20°; C14-C15-N16-H32 -21°, 0.31
- 4: C3-C4-C5-C6 -85°; C4-C5-C6-C7 153°; C13-C14-C15-N16 -159°; C14-C15-N16-H32 171°, 0.93
- 5: C3-C4-C5-C6 -89°; C4-C5-C6-C7 153°; C13-C14-C15-N16 18°; C14-C15-N16-H32 172°, 1.10

CC(C)(C)c1ccc2ccc(C3CC3)cc2n1:

- 1: C1-C2-C5-C6 180°; C10-C11-C12-C13 36°, 0.00
- 2: C1-C2-C5-C6 0°; C10-C11-C12-C13 -145°, 0.18
- 3: C1-C2-C5-C6 -179°; C10-C11-C12-C13 -93°, 0.83
- 4: C1-C2-C5-C6 -4°; C10-C11-C12-C13 -15°, 1.72

CC(=O)CN(C)/C=C\C1CCC1:

- 1: C1-C2-C4-N5 -8°; C2-C4-N5-C6 112°; C4-N5-C7-C8 27°; C7-C8-C9-C10 -106°, 0.00
- 2: C1-C2-C4-N5 -1°; C2-C4-N5-C6 84°; C4-N5-C7-C8 0°; C7-C8-C9-C10 -98°, 0.08
- 3: C1-C2-C4-N5 -39°; C2-C4-N5-C6 -74°; C4-N5-C7-C8 -165°; C7-C8-C9-C10 143°, 0.25